## Conformers (calculated, gas phase, atoms numbered as in the SMILES, hydrogens last, ±0.004 eV)

### ClC[C@@H](Cl)Cc1ccco1

{"conformer": "1", "shape": "Cl1-C2-C3-Cl4 -67°; C2-C3-C5-C6 57°; C3-C5-C6-C7 -111°", "delta_e_ev": 0.000}
{"conformer": "2", "shape": "Cl1-C2-C3-Cl4 173°; C2-C3-C5-C6 177°; C3-C5-C6-C7 117°", "delta_e_ev": 0.006}
{"conformer": "3", "shape": "Cl1-C2-C3-Cl4 172°; C2-C3-C5-C6 -55°; C3-C5-C6-C7 -92°", "delta_e_ev": 0.009}
{"conformer": "4", "shape": "Cl1-C2-C3-Cl4 67°; C2-C3-C5-C6 63°; C3-C5-C6-C7 -117°", "delta_e_ev": 0.043}
{"conformer": "5", "shape": "Cl1-C2-C3-Cl4 -65°; C2-C3-C5-C6 65°; C3-C5-C6-C7 96°", "delta_e_ev": 0.049}

18
ClC[C@@H](Cl)Cc1ccco1 conformer 1, 0.000 eV
Cl 0.0297 0.1883 3.0088
C 1.2420 -0.0375 1.7251
C 0.9821 -1.2660 0.8796
Cl 1.2018 -2.7517 1.8491
C -0.3951 -1.2939 0.2251
C -0.6185 -0.0975 -0.6237
C -1.4318 0.9826 -0.5164
C -1.1442 1.8207 -1.6429
C -0.1740 1.1869 -2.3421
O 0.1650 0.0147 -1.7371
H 2.2117 -0.1036 2.2074
H 1.2000 0.8469 1.0934
H 1.7556 -1.2964 0.1131
H -1.1587 -1.3244 0.9995
H -0.4777 -2.2047 -0.3675
H -2.1423 1.1575 0.2720
H -1.5999 2.7610 -1.8956
H 0.3545 1.4173 -3.2481

18
ClC[C@@H](Cl)Cc1ccco1 conformer 2, 0.006 eV
Cl 1.2616 2.3892 2.5937
C 2.1616 1.3736 1.4334
C 1.2371 0.8595 0.3489
Cl 2.2815 0.0428 -0.8585
C 0.1854 -0.1120 0.8653
C -0.7603 -0.5612 -0.1838
C -1.0368 -1.7664 -0.7383
C -2.0526 -1.5353 -1.7227
C -2.3088 -0.2072 -1.6897
O -1.5313 0.4079 -0.7556
H 2.6032 0.5511 1.9895
H 2.9454 1.9915 1.0095
H 0.7668 1.6907 -0.1708
H -0.3592 0.3901 1.6675
H 0.6811 -0.9850 1.2897
H -0.5703 -2.7007 -0.4815
H -2.5235 -2.2587 -2.3633
H -2.9810 0.4299 -2.2331

18
ClC[C@@H](Cl)Cc1ccco1 conformer 3, 0.009 eV
Cl -1.8005 2.5831 -0.5387
C -1.8371 0.8290 -0.8637
C -1.8242 0.0622 0.4422
Cl -2.1119 -1.6608 0.0318
C -0.5356 0.2003 1.2506
C 0.6973 -0.1638 0.5078
C 1.3999 -1.3161 0.3687
C 2.4882 -1.0250 -0.5154
C 2.3616 0.2820 -0.8455
O 1.2763 0.8276 -0.2333
H -0.9685 0.5881 -1.4690
H -2.7462 0.6237 -1.4177
H -2.6707 0.3645 1.0539
H -0.6206 -0.4272 2.1356
H -0.4615 1.2377 1.5793
H 1.1640 -2.2567 0.8336
H 3.2570 -1.6956 -0.8546
H 2.9324 0.9471 -1.4659

18
ClC[C@@H](Cl)Cc1ccco1 conformer 4, 0.043 eV
Cl 3.0292 2.0438 -0.5327
C 1.5148 1.4909 0.2138
C 1.6326 0.0911 0.7727
Cl 2.7695 0.0720 2.1513
C 0.2793 -0.4357 1.2505
C -0.7019 -0.5504 0.1418
C -1.8951 0.0400 -0.1195
C -2.3414 -0.4855 -1.3764
C -1.3815 -1.3492 -1.7813
O -0.3711 -1.4037 -0.8701
H 1.2568 2.1976 0.9985
H 0.7520 1.5080 -0.5607
H 2.0534 -0.5744 0.0229
H 0.4384 -1.4081 1.7170
H -0.1232 0.2316 2.0125
H -2.3958 0.7568 0.5074
H -3.2499 -0.2510 -1.9011
H -1.2661 -1.9740 -2.6467

### ClC[C@@H](Cl)c1ccc(Cl)cc1

{"conformer": "1", "shape": "Cl1-C2-C3-Cl4 175°; C2-C3-C5-C6 -61°", "delta_e_ev": 0.000}
{"conformer": "2", "shape": "Cl1-C2-C3-Cl4 64°; C2-C3-C5-C6 106°", "delta_e_ev": 0.042}
{"conformer": "3", "shape": "Cl1-C2-C3-Cl4 -66°; C2-C3-C5-C6 90°", "delta_e_ev": 0.072}
{"conformer": "4", "shape": "Cl1-C2-C3-Cl4 -63°; C2-C3-C5-C6 9°", "delta_e_ev": 0.139}

18
ClC[C@@H](Cl)c1ccc(Cl)cc1 conformer 1, 0.000 eV
Cl 0.7037 -2.3481 -1.8566
C -0.8354 -2.2412 -0.9660
C -1.2938 -0.7956 -0.9004
Cl -2.9202 -0.8199 -0.1272
C -0.3588 0.1076 -0.1524
C -0.0657 -0.1143 1.1926
C 0.8352 0.6990 1.8635
C 1.4430 1.7456 1.1788
Cl 2.5695 2.7624 2.0088
C 1.1601 1.9891 -0.1563
C 0.2568 1.1627 -0.8159
H -1.5624 -2.8491 -1.4939
H -0.6713 -2.6439 0.0290
H -1.4499 -0.4178 -1.9075
H -0.5545 -0.9179 1.7273
H 1.0667 0.5314 2.9047
H 1.6404 2.8089 -0.6688
H 0.0368 1.3411 -1.8598

18
ClC[C@@H](Cl)c1ccc(Cl)cc1 conformer 2, 0.042 eV
Cl -0.7893 2.7419 -3.0410
C -0.1055 1.8429 -1.6697
C -0.7263 0.4667 -1.5175
Cl -0.3352 -0.5429 -2.9432
C -0.2482 -0.1806 -0.2468
C -1.1141 -0.2843 0.8376
C -0.6834 -0.8254 2.0443
C 0.6279 -1.2627 2.1554
Cl 1.1745 -1.9454 3.6473
C 1.5096 -1.1693 1.0849
C 1.0658 -0.6281 -0.1130
H 0.9674 1.7667 -1.8228
H -0.3054 2.4228 -0.7720
H -1.8098 0.5565 -1.5070
H -2.1378 0.0528 0.7427
H -1.3547 -0.9139 2.8852
H 2.5240 -1.5228 1.1923
H 1.7405 -0.5748 -0.9567

18
ClC[C@@H](Cl)c1ccc(Cl)cc1 conformer 3, 0.072 eV
Cl 0.5086 3.0039 -0.6140
C 0.1900 2.3557 1.0082
C -0.8079 1.2079 1.0138
Cl -2.4169 1.7993 0.5087
C -0.3604 0.0139 0.2154
C 0.3746 -0.9754 0.8652
C 0.8695 -2.0719 0.1697
C 0.6174 -2.1721 -1.1907
Cl 1.2170 -3.5376 -2.0679
C -0.1186 -1.2010 -1.8571
C -0.6049 -0.1094 -1.1501
H -0.1779 3.1770 1.6156
H 1.1394 1.9990 1.4010
H -0.9275 0.9103 2.0553
H 0.5584 -0.8987 1.9295
H 1.4328 -2.8427 0.6737
H -0.3082 -1.3024 -2.9152
H -1.1854 0.6444 -1.6610

18
ClC[C@@H](Cl)c1ccc(Cl)cc1 conformer 4, 0.139 eV
Cl 0.5275 -1.8857 -2.6126
C 1.0786 -0.2089 -2.4026
C 0.1176 0.6533 -1.6111
Cl -1.4308 0.7873 -2.5104
C -0.1224 0.2619 -0.1730
C 0.6345 -0.7181 0.4636
C 0.4361 -1.0101 1.8095
C -0.5266 -0.3134 2.5212
Cl -0.7867 -0.6785 4.1916
C -1.2909 0.6726 1.9094
C -1.0832 0.9528 0.5681
H 2.0449 -0.2403 -1.9046
H 1.2018 0.2079 -3.3967
H 0.5281 1.6639 -1.6350
H 1.3782 -1.2821 -0.0784
H 1.0184 -1.7769 2.2979
H -2.0390 1.2048 2.4770
H -1.6861 1.7094 0.0861

### ClCC[C@@H](Cl)C1CC1

{"conformer": "1", "shape": "Cl1-C2-C3-C4 63°; C2-C3-C4-Cl5 62°; C3-C4-C6-C7 87°", "delta_e_ev": 0.000}
{"conformer": "2", "shape": "Cl1-C2-C3-C4 -63°; C2-C3-C4-Cl5 177°; C3-C4-C6-C7 92°", "delta_e_ev": 0.025}
{"conformer": "3", "shape": "Cl1-C2-C3-C4 175°; C2-C3-C4-Cl5 61°; C3-C4-C6-C7 156°", "delta_e_ev": 0.049}
{"conformer": "4", "shape": "Cl1-C2-C3-C4 179°; C2-C3-C4-Cl5 -65°; C3-C4-C6-C7 83°", "delta_e_ev": 0.078}
{"conformer": "5", "shape": "Cl1-C2-C3-C4 176°; C2-C3-C4-Cl5 62°; C3-C4-C6-C7 -156°", "delta_e_ev": 0.090}

18
ClCC[C@@H](Cl)C1CC1 conformer 1, 0.000 eV
Cl 1.3804 0.4375 2.9433
C -0.3762 0.4289 2.5972
C -0.6437 0.6102 1.1195
C -0.1046 -0.5003 0.2374
Cl -0.9022 -2.0593 0.6804
C -0.3124 -0.2267 -1.2171
C 0.7453 0.5708 -1.9318
C 0.5780 -0.8961 -2.2165
H -0.8052 1.2424 3.1734
H -0.7604 -0.5192 2.9601
H -1.7242 0.6847 0.9745
H -0.1968 1.5472 0.7816
H 0.9537 -0.6600 0.4381
H -1.3410 -0.0564 -1.5067
H 1.6095 0.8752 -1.3589
H 0.4243 1.2769 -2.6815
H 1.3270 -1.5714 -1.8301
H 0.1485 -1.1845 -3.1628

18
ClCC[C@@H](Cl)C1CC1 conformer 2, 0.025 eV
Cl -1.7670 -0.3933 2.2336
C -1.9553 0.4142 0.6458
C -1.5551 -0.4987 -0.4953
C -0.0882 -0.8977 -0.4706
Cl 0.1862 -2.0538 -1.8286
C 0.8572 0.2541 -0.5964
C 1.3673 0.9059 0.6648
C 2.2835 0.0683 -0.1790
H -3.0025 0.6894 0.5686
H -1.3466 1.3120 0.6839
H -2.1740 -1.3949 -0.4807
H -1.7582 0.0256 -1.4325
H 0.1347 -1.4633 0.4324
H 0.6764 0.8981 -1.4473
H 1.5027 1.9767 0.6553
H 1.0336 0.4953 1.6065
H 2.5596 -0.9068 0.1944
H 3.0456 0.5687 -0.7550

18
ClCC[C@@H](Cl)C1CC1 conformer 3, 0.049 eV
Cl 1.2125 2.9215 2.5216
C 1.5575 1.5320 1.4539
C 0.2745 0.8205 1.0827
C 0.4865 -0.3017 0.0816
Cl 1.5877 -1.5501 0.7835
C -0.7969 -0.9469 -0.3327
C -0.8712 -1.6492 -1.6522
C -1.5585 -0.3241 -1.4708
H 2.0616 1.9293 0.5762
H 2.2373 0.8808 1.9923
H -0.2018 0.4228 1.9795
H -0.4173 1.5346 0.6312
H 1.0120 0.0676 -0.8001
H -1.3762 -1.3612 0.4814
H 0.0291 -1.6696 -2.2491
H -1.4821 -2.5355 -1.7190
H -1.1194 0.5379 -1.9522
H -2.6353 -0.3086 -1.4077

18
ClCC[C@@H](Cl)C1CC1 conformer 4, 0.078 eV
Cl 1.7321 0.5146 -3.4108
C 1.2832 -0.2306 -1.8506
C -0.1777 0.0338 -1.5525
C -0.6563 -0.5814 -0.2445
Cl -0.5738 -2.3829 -0.3527
C 0.0838 -0.1158 0.9701
C -0.3474 1.1873 1.5875
C -0.6195 -0.1134 2.2916
H 1.9390 0.2058 -1.1037
H 1.4874 -1.2928 -1.9367
H -0.3414 1.1115 -1.4903
H -0.7846 -0.3468 -2.3732
H -1.7162 -0.3624 -0.1216
H 1.1408 -0.3412 0.9875
H -1.1874 1.6962 1.1377
H 0.4168 1.8369 1.9842
H -1.6385 -0.4714 2.3078
H -0.0401 -0.3474 3.1704

### ClCCCCl

{"conformer": "1", "shape": "Cl1-C2-C3-C4 -64°; C2-C3-C4-Cl5 -64°", "delta_e_ev": 0.000}
{"conformer": "2", "shape": "Cl1-C2-C3-C4 64°; C2-C3-C4-Cl5 176°", "delta_e_ev": 0.044}
{"conformer": "3", "shape": "Cl1-C2-C3-C4 180°; C2-C3-C4-Cl5 180°", "delta_e_ev": 0.079}
{"conformer": "4", "shape": "Cl1-C2-C3-C4 -78°; C2-C3-C4-Cl5 78°", "delta_e_ev": 0.189}

11
ClCCCCl conformer 1, 0.000 eV
Cl 0.3462 1.8651 -1.3737
C 0.7693 0.1656 -1.0069
C -0.3434 -0.5228 -0.2461
C -0.6126 0.0735 1.1186
Cl 0.7996 -0.1239 2.1996
H 0.9509 -0.3188 -1.9606
H 1.6886 0.1914 -0.4301
H -0.0782 -1.5757 -0.1342
H -1.2656 -0.4710 -0.8283
H -1.4452 -0.4224 1.6066
H -0.8095 1.1391 1.0552

11
ClCCCCl conformer 2, 0.044 eV
Cl -1.6439 1.0113 -1.3892
C -0.0795 0.1459 -1.3145
C 0.5583 0.2536 0.0551
C -0.2689 -0.4230 1.1271
Cl 0.5726 -0.3583 2.6994
H -0.2863 -0.8875 -1.5813
H 0.5534 0.5898 -2.0761
H 0.7130 1.3005 0.3132
H 1.5395 -0.2226 0.0059
H -0.4292 -1.4740 0.8999
H -1.2290 0.0643 1.2603

11
ClCCCCl conformer 3, 0.079 eV
Cl -2.7307 -0.5549 -0.3050
C -1.2335 0.2508 0.2335
C -0.0145 -0.4513 -0.3307
C 1.2496 0.2458 0.1311
Cl 2.6942 -0.5704 -0.5230
H -1.2421 0.2312 1.3203
H -1.2958 1.2823 -0.1032
H -0.0592 -0.4496 -1.4189
H -0.0037 -1.4901 -0.0036
H 1.3458 0.2306 1.2137
H 1.2899 1.2755 -0.2142

11
ClCCCCl conformer 4, 0.189 eV
Cl 1.7985 -1.5842 0.3943
C 0.0738 -1.1643 0.5809
C -0.4259 -0.1615 -0.4414
C -0.0557 1.2878 -0.1932
Cl 1.6284 1.6876 -0.6286
H -0.4700 -2.0995 0.4855
H -0.0490 -0.7895 1.5946
H -1.5191 -0.2081 -0.4084
H -0.1222 -0.4623 -1.4437
H -0.1789 1.5522 0.8544
H -0.6798 1.9418 -0.7944

### ClCCc1cccs1

{"conformer": "1", "shape": "Cl1-C2-C3-C4 -180°; C2-C3-C4-C5 92°", "delta_e_ev": 0.000}
{"conformer": "2", "shape": "Cl1-C2-C3-C4 -66°; C2-C3-C4-C5 101°", "delta_e_ev": 0.019}

15
ClCCc1cccs1 conformer 1, 0.000 eV
Cl -0.7754 -3.6282 -1.0967
C -0.8875 -1.9017 -0.6523
C 0.4972 -1.2990 -0.4785
C 0.4016 0.1465 -0.1009
C 0.3799 0.6868 1.1557
C 0.2133 2.0987 1.1540
C 0.1095 2.6075 -0.1084
S 0.2145 1.3748 -1.2913
H -1.4396 -1.4044 -1.4446
H -1.4578 -1.8466 0.2702
H 1.0286 -1.8386 0.3050
H 1.0624 -1.4270 -1.4014
H 0.4856 0.0897 2.0496
H 0.1789 2.7062 2.0447
H -0.0111 3.6353 -0.4048

15
ClCCc1cccs1 conformer 2, 0.019 eV
Cl 0.2732 -2.3357 1.6201
C 0.3793 -2.2501 -0.1592
C 1.0030 -0.9405 -0.6163
C 0.1674 0.2599 -0.3092
C 0.3206 1.1602 0.7070
C -0.6983 2.1529 0.7315
C -1.6120 1.9854 -0.2679
S -1.2337 0.6275 -1.2408
H -0.6333 -2.3598 -0.5374
H 0.9788 -3.0986 -0.4755
H 1.1730 -1.0182 -1.6931
H 1.9772 -0.8239 -0.1422
H 1.1320 1.1038 1.4169
H -0.7500 2.9507 1.4556
H -2.4772 2.5863 -0.4897

### Clc1ccc([C@@H](Cl)CC2CCC2)cc1

{"conformer": "1", "shape": "C4-C5-C6-Cl7 -60°; C5-C6-C8-C9 61°; C6-C8-C9-C10 170°", "delta_e_ev": 0.000}
{"conformer": "2", "shape": "C4-C5-C6-Cl7 -59°; C5-C6-C8-C9 61°; C6-C8-C9-C10 175°", "delta_e_ev": 0.009}
{"conformer": "3", "shape": "C4-C5-C6-Cl7 121°; C5-C6-C8-C9 174°; C6-C8-C9-C10 -169°", "delta_e_ev": 0.014}
{"conformer": "4", "shape": "C4-C5-C6-Cl7 121°; C5-C6-C8-C9 62°; C6-C8-C9-C10 74°", "delta_e_ev": 0.045}
{"conformer": "5", "shape": "C4-C5-C6-Cl7 -24°; C5-C6-C8-C9 -56°; C6-C8-C9-C10 80°", "delta_e_ev": 0.053}